# Calculated electron affinities of radicals (isolated molecules, 298.15 K, ±2 kJ/mol)

radical: anion; electron affinity (kJ/mol)
- c1[nH]nc2c1CCC[N]2: c1[nH]nc2c1CCC[N-]2; 109
- [CH2]C(=O)N1CCC(C)CC1: [CH2-]C(=O)N1CCC(C)CC1; 156
- CN(C)[C]1CC([N+](=O)[O-])OC1=O: CN(C)[C-]1CC([N+](=O)[O-])OC1=O; 172
- C[C](CCC1CC1)C(=O)N=[N+]=[N-]: C[C-](CCC1CC1)C(=O)N=[N+]=[N-]; 192
- C1=C2CCCNC2=N[N]1: c1[n-]nc2c1CCCN2; 198
- O=C1C[C](Cc2ccccc2)C(=O)N1: O=C1C[C-](Cc2ccccc2)C(=O)N1; 207
- O=C1[CH]C(Cc2ccccc2)C(=O)N1: O=C1[CH-]C(Cc2ccccc2)C(=O)N1; 217
- [CH2]C(=O)NC(=O)C=O: [CH2-]C(=O)NC(=O)C=O; 229
- [C]#CCc1cccc(C=C[SiH3])c1: [C-]#CCc1cccc(C=C[SiH3])c1; 301
- CC(=O)[N]C(=O)C=O: CC(=O)[N-]C(=O)C=O; 389
- O=C1CC(Cc2ccccc2)C(=O)[N]1: O=C1CC(Cc2ccccc2)C(=O)[N-]1; 399